Enthalpies of isomers of C10H14N4O2, computed (isolated molecules, 298.15 K, machine-learned potential, ±0.3 kcal/mol)

| isomer | ΔH relative to the lowest isomer listed (kcal/mol) |
| --- | --- |
| O=C(Nc1conn1)[C@]12CCCC[C@H]1NC2 | 0.0 |
| O=C(Nc1conn1)[C@]12CCCC[C@@H]1NC2 | 6.2 |